Calculated bond lengths and angles (isolated molecules, atoms numbered as in the SMILES, hydrogens last):

**CCO[C@@H](CN(C)[C@H]1CCCCCN1)Sc1ccsc1**

{"bond": "C1-C2", "length_angstrom": 1.509}
{"bond": "C2-O3", "length_angstrom": 1.420}
{"bond": "O3-C4", "length_angstrom": 1.396}
{"bond": "C4-C5", "length_angstrom": 1.531}
{"bond": "C5-N6", "length_angstrom": 1.450}
{"bond": "N6-C7", "length_angstrom": 1.452}
{"bond": "N6-C8", "length_angstrom": 1.466}
{"bond": "C8-C9", "length_angstrom": 1.534}
{"bond": "C9-C10", "length_angstrom": 1.528}
{"bond": "C10-C11", "length_angstrom": 1.528}
{"bond": "C11-C12", "length_angstrom": 1.524}
{"bond": "C12-C13", "length_angstrom": 1.526}
{"bond": "C13-N14", "length_angstrom": 1.457}
{"bond": "C4-S15", "length_angstrom": 1.840}
{"bond": "S15-C16", "length_angstrom": 1.760}
{"bond": "C16:C17", "length_angstrom": 1.428}
{"bond": "C17:C18", "length_angstrom": 1.364}
{"bond": "C18:S19", "length_angstrom": 1.713}
{"bond": "S19:C20", "length_angstrom": 1.708}
{"bond": "N14-C8", "length_angstrom": 1.454}
{"bond": "C20:C16", "length_angstrom": 1.370}

{"angle": "C1-C2-O3", "value_degrees": 107.8}
{"angle": "C2-O3-C4", "value_degrees": 114.2}
{"angle": "O3-C4-C5", "value_degrees": 109.0}
{"angle": "O3-C4-S15", "value_degrees": 113.4}
{"angle": "C5-C4-S15", "value_degrees": 110.6}
{"angle": "C4-C5-N6", "value_degrees": 116.7}
{"angle": "C5-N6-C7", "value_degrees": 111.8}
{"angle": "C5-N6-C8", "value_degrees": 117.8}
{"angle": "C7-N6-C8", "value_degrees": 112.0}
{"angle": "N6-C8-C9", "value_degrees": 111.0}
{"angle": "N6-C8-N14", "value_degrees": 107.5}
{"angle": "C9-C8-N14", "value_degrees": 115.2}
{"angle": "C8-C9-C10", "value_degrees": 113.9}
{"angle": "C9-C10-C11", "value_degrees": 113.5}

**CC(=O)CNC(=S)NB(O)O**

{"bond": "C1-C2", "length_angstrom": 1.497}
{"bond": "C2=O3", "length_angstrom": 1.214}
{"bond": "C2-C4", "length_angstrom": 1.522}
{"bond": "C4-N5", "length_angstrom": 1.433}
{"bond": "N5-C6", "length_angstrom": 1.359}
{"bond": "C6=S7", "length_angstrom": 1.657}
{"bond": "C6-N8", "length_angstrom": 1.372}
{"bond": "N8-B9", "length_angstrom": 1.450}
{"bond": "B9-O10", "length_angstrom": 1.359}
{"bond": "B9-O11", "length_angstrom": 1.362}

{"angle": "C1-C2-O3", "value_degrees": 122.7}
{"angle": "C1-C2-C4", "value_degrees": 116.5}
{"angle": "O3-C2-C4", "value_degrees": 120.9}
{"angle": "C2-C4-N5", "value_degrees": 111.7}
{"angle": "C4-N5-C6", "value_degrees": 121.3}
{"angle": "N5-C6-S7", "value_degrees": 123.4}
{"angle": "N5-C6-N8", "value_degrees": 113.8}
{"angle": "S7-C6-N8", "value_degrees": 122.8}
{"angle": "C6-N8-B9", "value_degrees": 127.4}
{"angle": "N8-B9-O10", "value_degrees": 124.4}
{"angle": "N8-B9-O11", "value_degrees": 115.1}
{"angle": "O10-B9-O11", "value_degrees": 120.5}

**CC(=O)c1cnc(C2CC2)nc1**

{"bond": "C1-C2", "length_angstrom": 1.506}
{"bond": "C2=O3", "length_angstrom": 1.214}
{"bond": "C2-C4", "length_angstrom": 1.488}
{"bond": "C4:C5", "length_angstrom": 1.396}
{"bond": "C5:N6", "length_angstrom": 1.325}
{"bond": "N6:C7", "length_angstrom": 1.345}
{"bond": "C7-C8", "length_angstrom": 1.470}
{"bond": "C8-C9", "length_angstrom": 1.513}
{"bond": "C9-C10", "length_angstrom": 1.488}
{"bond": "C7:N11", "length_angstrom": 1.338}
{"bond": "N11:C12", "length_angstrom": 1.333}
{"bond": "C12:C4", "length_angstrom": 1.389}
{"bond": "C10-C8", "length_angstrom": 1.512}

{"angle": "C1-C2-O3", "value_degrees": 121.5}
{"angle": "C1-C2-C4", "value_degrees": 118.3}
{"angle": "O3-C2-C4", "value_degrees": 120.2}
{"angle": "C2-C4-C5", "value_degrees": 120.1}
{"angle": "C2-C4-C12", "value_degrees": 124.2}
{"angle": "C5-C4-C12", "value_degrees": 115.7}
{"angle": "C4-C5-N6", "value_degrees": 122.7}
{"angle": "C5-N6-C7", "value_degrees": 116.6}
{"angle": "N6-C7-C8", "value_degrees": 117.5}
{"angle": "N6-C7-N11", "value_degrees": 125.7}
{"angle": "C8-C7-N11", "value_degrees": 116.8}
{"angle": "C7-C8-C9", "value_degrees": 118.7}
{"angle": "C7-C8-C10", "value_degrees": 118.8}
{"angle": "C9-C8-C10", "value_degrees": 58.9}